## Reaction enthalpies from bond strengths, calculated (isolated molecules, 298.15 K, bond dissociation enthalpies in kJ/mol, ±2 kJ/mol)

CSCC=NC[N+](=O)[O-] + F (hydrogen fluoride) → CSCC=NCF + O=[NH+][O-]
Broken: C-N in CSCC=NC[N+](=O)[O-] 202, F-H in F (hydrogen fluoride) 570
Formed: C-F in CSCC=NCF 436, N-H in O=[NH+][O-] 294
ΔH = 772 - 730 = 42 kJ/mol

N#Cc1c[nH]c2cc(C(=O)O)ccc12 + [H][H] (hydrogen) → C#N (hydrogen cyanide) + O=C(O)c1ccc2cc[nH]c2c1
Broken: C-C in N#Cc1c[nH]c2cc(C(=O)O)ccc12 596, H-H in [H][H] (hydrogen) 435
Formed: C-H in C#N (hydrogen cyanide) 528, C-H in O=C(O)c1ccc2cc[nH]c2c1 503
ΔH = 1031 - 1031 = 0 kJ/mol